## Calculated geometry and vibrations (isolated molecules, Å, at the energy minimum)

### O=C(CF)OCCO, C4H7FO3

15
C4H7FO3
H 2.320 1.913 1.277
F 0.602 1.523 2.249
C -1.791 -0.509 -1.140
O 0.073 0.186 0.114
O -2.425 -1.083 -0.016
H -2.123 -1.074 -2.009
H 2.296 0.437 2.261
H 0.197 -0.177 -1.925
C 1.378 0.251 0.361
C -0.291 -0.593 -1.044
H -2.140 -0.591 0.757
H -2.091 0.533 -1.273
C 1.714 1.064 1.589
O 2.237 -0.263 -0.305
H 0.044 -1.617 -0.897

Frequencies (harmonic, cm-1): 44, 62, 87, 141, 200, 282, 309, 382, 483, 530, 593, 650, 851, 913, 973, 1046, 1054, 1113, 1120, 1131, 1241, 1277, 1281, 1332, 1392, 1400, 1419, 1444, 1491, 1504, 1507, 1805, 3032, 3073, 3078, 3115, 3135, 3135, 3834
Zero-point energy: 308 kJ/mol
Entropy at 298.15 K (vibrations below 60 cm^-1 counted as 60): 392.0 J/(mol K)
Rotational constants (GHz): 3.241, 1.209, 0.929

### O=C(O)[C@@H](C#Cc1cnc2scnc2c1)CS, C11H8N2O2S2

25
C11H8N2O2S2
O 1.170 -3.060 3.128
C 1.099 0.970 -1.947
C 1.689 -2.077 2.673
C 0.092 0.494 -1.079
H 2.119 1.024 -1.591
C 0.763 -0.243 1.362
C -1.467 0.835 -2.840
H -2.020 0.064 -0.904
H 1.862 -0.009 3.118
C -0.130 -0.650 3.633
O 2.886 -2.080 2.066
N -2.692 0.843 -3.479
C 1.094 -0.676 2.719
H 3.190 -2.997 2.058
H 0.141 -1.044 4.610
C 0.441 0.092 0.247
S -0.938 1.732 -5.186
C -0.379 1.287 -3.607
C -2.540 1.284 -4.687
H -1.022 1.307 2.656
S -0.748 1.021 3.934
N 0.884 1.364 -3.196
H -0.914 -1.283 3.227
C -1.220 0.424 -1.534
H -3.361 1.380 -5.381

Frequencies (harmonic, cm-1): 5, 27, 28, 47, 78, 92, 138, 167, 201, 224, 252, 284, 307, 351, 370, 417, 431, 462, 507, 524, 543, 555, 572, 614, 632, 650, 691, 730, 745, 762, 767, 803, 856, 858, 903, 929, 935, 952, 1000, 1059, 1084, 1116, 1156, 1197, 1216, 1261, 1263, 1277, 1297, 1316, 1337, 1358, 1392, 1397, 1475, 1484, 1492, 1564, 1638, 1820, 2302, 2699, 3056, 3087, 3145, 3190, 3212, 3219, 3768
Zero-point energy: 450 kJ/mol
Entropy at 298.15 K (vibrations below 60 cm^-1 counted as 60): 536.2 J/(mol K)
Rotational constants (GHz): 0.790, 0.145, 0.133

### CC(C)(C/C=N\O)[C@@H]1CN1C=O, C8H14N2O2

26
C8H14N2O2
H -3.942 0.889 0.621
H 0.718 -0.886 2.479
C -0.630 0.724 0.556
H 1.930 0.999 1.374
N 1.159 0.175 -2.943
H -0.521 -1.797 1.596
C 0.488 -0.288 0.405
C -3.032 0.735 0.024
O -2.995 0.917 -1.169
H 1.108 -1.727 -1.078
H 2.933 -0.222 -3.329
H 1.194 -2.109 1.307
C -1.354 1.012 1.834
H -0.713 0.402 -2.346
H 1.881 1.183 -0.386
N -1.976 0.236 0.768
H -1.120 0.458 2.730
C 0.220 -0.102 -2.123
C 0.293 -1.018 -0.942
H -0.567 1.563 -0.130
C 1.817 0.464 0.430
C 0.461 -1.331 1.517
H -1.710 2.023 1.983
H -0.646 -1.573 -0.887
H 2.648 -0.232 0.324
O 2.355 -0.494 -2.614

Frequencies (harmonic, cm-1): 54, 61, 85, 107, 161, 182, 197, 234, 245, 284, 306, 317, 354, 375, 387, 427, 480, 508, 601, 638, 679, 754, 847, 868, 905, 929, 940, 955, 962, 998, 1016, 1031, 1053, 1082, 1093, 1124, 1145, 1188, 1202, 1233, 1255, 1308, 1329, 1342, 1361, 1394, 1400, 1405, 1421, 1450, 1482, 1493, 1498, 1508, 1522, 1523, 1709, 1753, 3007, 3032, 3035, 3049, 3108, 3111, 3116, 3119, 3122, 3126, 3130, 3175, 3226, 3845
Zero-point energy: 576 kJ/mol
Entropy at 298.15 K (vibrations below 60 cm^-1 counted as 60): 467.9 J/(mol K)
Rotational constants (GHz): 1.322, 0.685, 0.515

### C[C@@H]1C[C@@H](C(F)F)C[C@@H](C(F)F)[C@H]1C(=O)O, C10H14F4O2

30
C10H14F4O2
C 2.988 -0.576 0.072
H -1.332 -2.009 -0.637
H -0.658 -1.136 2.214
H -0.299 3.271 0.836
H 3.166 -0.458 -0.998
C 0.696 -1.480 -0.247
H -2.227 -1.687 1.635
C -0.894 2.551 0.273
O -0.453 0.223 -2.519
O -2.627 0.597 -2.151
C 1.055 0.987 0.110
H -0.533 0.946 1.539
H -2.324 0.193 0.129
H -0.845 -2.784 1.637
F 3.756 0.340 0.727
H 1.640 1.728 0.657
F -2.189 2.677 0.667
F 3.447 -1.803 0.441
H 1.192 1.172 -0.956
H 0.864 -1.399 -1.321
F -0.844 2.912 -1.038
C -0.801 -1.333 0.040
H -2.581 0.724 -3.108
C -1.374 0.319 -1.746
H 1.021 -2.473 0.065
C -1.153 -1.753 1.464
H 1.498 -0.558 1.542
C -0.422 1.130 0.466
C 1.540 -0.419 0.458
C -1.308 0.098 -0.251

Frequencies (harmonic, cm-1): 43, 58, 63, 76, 112, 123, 153, 166, 194, 213, 225, 242, 280, 308, 347, 362, 400, 440, 475, 515, 531, 558, 604, 620, 636, 688, 743, 787, 834, 864, 899, 917, 935, 997, 1003, 1023, 1050, 1076, 1098, 1103, 1110, 1142, 1162, 1167, 1177, 1185, 1190, 1203, 1271, 1279, 1302, 1316, 1326, 1349, 1367, 1375, 1380, 1390, 1396, 1407, 1416, 1425, 1430, 1445, 1449, 1490, 1503, 1510, 1512, 1803, 3032, 3036, 3040, 3044, 3052, 3057, 3084, 3090, 3094, 3103, 3106, 3116, 3117, 3761
Zero-point energy: 634 kJ/mol
Entropy at 298.15 K (vibrations below 60 cm^-1 counted as 60): 523.6 J/(mol K)
Rotational constants (GHz): 0.762, 0.347, 0.313

### C[C@@H]1C[C@@H](C(F)F)C[C@H](C(F)F)[C@@H]1C(=O)O, C10H14F4O2

30
C10H14F4O2
F -1.162 0.085 -2.647
C 0.862 -0.580 -1.560
H 1.392 1.501 -1.763
H -1.725 -0.706 -0.475
F 0.704 3.585 -0.458
F -0.581 3.179 1.262
H -0.148 -1.510 -3.251
H -0.839 1.621 -0.799
H 0.417 -0.047 3.913
O 1.580 0.003 1.976
C 0.251 -1.533 -0.531
C 0.427 2.665 0.503
H -1.473 0.812 1.334
C 0.047 -0.523 -2.831
C -1.481 -1.967 1.229
C -0.934 -0.951 0.236
H -1.853 -2.845 0.702
C 1.148 0.801 -0.966
H 1.308 2.568 1.137
C 0.386 0.159 2.060
H -0.707 -2.300 1.922
O -0.257 0.125 3.242
H -0.063 -2.459 -1.020
H -2.298 -1.548 1.816
H 2.025 0.712 -0.326
F 0.700 0.206 -3.775
C -0.565 0.389 0.908
H 1.031 -1.806 0.184
C -0.008 1.368 -0.138
H 1.815 -1.004 -1.887

Frequencies (harmonic, cm-1): 43, 58, 62, 74, 90, 128, 138, 164, 170, 246, 259, 273, 289, 306, 340, 384, 400, 420, 460, 503, 506, 549, 600, 640, 643, 711, 750, 781, 845, 852, 878, 902, 933, 965, 1001, 1034, 1060, 1079, 1098, 1109, 1114, 1132, 1157, 1172, 1178, 1189, 1194, 1209, 1266, 1281, 1309, 1322, 1328, 1345, 1354, 1360, 1386, 1400, 1407, 1411, 1419, 1423, 1440, 1448, 1455, 1488, 1501, 1502, 1511, 1796, 3028, 3034, 3047, 3058, 3068, 3074, 3080, 3084, 3094, 3097, 3109, 3120, 3121, 3756
Zero-point energy: 634 kJ/mol
Entropy at 298.15 K (vibrations below 60 cm^-1 counted as 60): 524.4 J/(mol K)
Rotational constants (GHz): 0.635, 0.451, 0.322

### C[C@@H]1C[C@@H](C(F)F)C[C@H](C(F)F)[C@H]1C(=O)O, C10H14F4O2

30
C10H14F4O2
H 0.416 0.057 2.959
F -0.441 -2.481 1.101
H -1.500 -0.828 -0.272
H 0.894 -1.405 -0.589
H 1.804 0.859 1.244
H -2.688 0.903 -1.577
C 0.033 0.532 -0.870
C 0.192 -0.344 1.967
C -0.097 -1.803 2.233
H 0.297 1.580 -0.712
F -1.149 -1.923 3.088
C 2.436 -0.117 -1.186
H 2.233 -0.828 1.429
O -0.414 1.482 -3.003
H -3.303 0.875 0.072
C -0.223 0.324 -2.342
C -1.256 0.219 -0.086
F 2.863 1.168 -1.015
H -0.596 1.244 -3.922
H -2.185 2.145 -0.432
H -0.832 1.489 1.580
C 1.437 -0.159 1.099
C 1.175 -0.369 -0.391
F 3.438 -0.924 -0.745
H -1.907 0.158 1.964
H 2.320 -0.288 -2.255
C -1.007 0.422 1.408
C -2.424 1.086 -0.537
H 0.753 -2.324 2.677
O -0.271 -0.749 -2.887

Frequencies (harmonic, cm-1): 44, 52, 65, 70, 84, 126, 137, 174, 185, 226, 242, 265, 270, 302, 321, 378, 404, 422, 457, 494, 534, 554, 614, 627, 660, 727, 756, 777, 850, 857, 887, 894, 948, 960, 986, 1032, 1053, 1066, 1088, 1107, 1121, 1125, 1155, 1162, 1177, 1189, 1196, 1211, 1266, 1280, 1301, 1306, 1346, 1354, 1360, 1380, 1389, 1393, 1401, 1416, 1421, 1423, 1427, 1438, 1441, 1488, 1502, 1505, 1510, 1806, 3022, 3034, 3042, 3052, 3054, 3071, 3084, 3088, 3091, 3100, 3108, 3112, 3119, 3756
Zero-point energy: 634 kJ/mol
Entropy at 298.15 K (vibrations below 60 cm^-1 counted as 60): 526.1 J/(mol K)
Rotational constants (GHz): 0.641, 0.425, 0.315